**Enthalpies of isomers of C12H14, computed (isolated molecules, 298.15 K, ±0.2 kcal/mol)**

isomer,ΔH relative to the lowest isomer listed (kcal/mol)
C/C=C\C=C\c1ccc(C)cc1,1.2
C/C=C/C=C/c1ccc(C)cc1,0.0
C/C=C/C=C\c1ccc(C)cc1,2.4
C/C=C\C=C/c1ccc(C)cc1,3.6